# Bond dissociation enthalpies, calculated (isolated molecules, 298.15 K, from a machine-learned potential, ±2 kJ/mol)

## CC(=O)Oc1ccc(C)s1

bond	radicals formed	bond dissociation enthalpy (kJ/mol)
C-C	[CH3] (methyl radical) + Cc1ccc(O[C]=O)s1	390
C-O	C[C]=O (acetyl radical) + Cc1ccc([O])s1	243
C-O	CC([O])=O + Cc1cc[c]s1	416
C-C	CC(=O)Oc1cc[c]s1 + [CH3] (methyl radical)	452
C-H	[CH2]C(=O)Oc1ccc(C)s1 + [H] (hydrogen atom)	410
C-H	CC(=O)Oc1[c]cc(C)s1 + [H] (hydrogen atom)	486
C-H	CC(=O)Oc1c[c]c(C)s1 + [H] (hydrogen atom)	481
C-H	[CH2]c1ccc(OC(C)=O)s1 + [H] (hydrogen atom)	361

## O=C(CS)Nc1cccc(F)c1

bond	radicals formed	bond dissociation enthalpy (kJ/mol)
C-C	O=[C]Nc1cccc(F)c1 + [CH2]S	344
C-S	[CH2]C(=O)Nc1cccc(F)c1 + [SH] (sulfanyl radical)	299
C-N	O=[C]CS + [NH]c1cccc(F)c1	358
C-N	[NH]C(=O)CS + Fc1c[c]ccc1	470
C-F	O=C(CS)Nc1c[c]ccc1 + [F] (fluorine atom)	529
C-H	O=C([CH]S)Nc1cccc(F)c1 + [H] (hydrogen atom)	369
S-H	O=C(C[S])Nc1cccc(F)c1 + [H] (hydrogen atom)	364
N-H	O=C(CS)[N]c1cccc(F)c1 + [H] (hydrogen atom)	412
C-H	O=C(CS)Nc1[c]ccc(F)c1 + [H] (hydrogen atom)	478
C-H	O=C(CS)Nc1c[c]cc(F)c1 + [H] (hydrogen atom)	474
C-H	O=C(CS)Nc1cc[c]c(F)c1 + [H] (hydrogen atom)	485
C-H	O=C(CS)Nc1[c]c(F)ccc1 + [H] (hydrogen atom)	487

## C=CCc1cc(-c2ccc(F)cc2)no1

bond	radicals formed	bond dissociation enthalpy (kJ/mol)
C-C	[CH]=C (vinyl radical) + [CH2]c1cc(-c2ccc(F)cc2)no1	369
C-C	[CH2]C=C (allyl radical) + Fc1ccc(-c2c[c]on2)cc1	406
C-C	C=CCc1c[c]no1 + Fc1cc[c]cc1	519
C-F	C=CCc1cc(-c2cc[c]cc2)no1 + [F] (fluorine atom)	530
C-H	[CH]=CCc1cc(-c2ccc(F)cc2)no1 + [H] (hydrogen atom)	468
C-H	C=[C]Cc1cc(-c2ccc(F)cc2)no1 + [H] (hydrogen atom)	456
C-H	C=C[CH]c1cc(-c2ccc(F)cc2)no1 + [H] (hydrogen atom)	325
C-H	C=CCc1[c]c(-c2ccc(F)cc2)no1 + [H] (hydrogen atom)	506
C-H	C=CCc1cc(-c2[c]cc(F)cc2)no1 + [H] (hydrogen atom)	474
C-H	C=CCc1cc(-c2c[c]c(F)cc2)no1 + [H] (hydrogen atom)	482

## NC(=O)c1cccc(CO)n1

bond	radicals formed	bond dissociation enthalpy (kJ/mol)
C-N	[NH2] (amino radical) + O=[C]c1cccc(CO)n1	435
C-C	N[C]=O + OCc1ccc[c]n1	417
C-C	NC(=O)c1ccc[c]n1 + [CH2]O	406
C-O	[CH2]c1cccc(C(N)=O)n1 + [OH] (hydroxyl radical)	349
N-H	[NH]C(=O)c1cccc(CO)n1 + [H] (hydrogen atom)	486
C-H	NC(=O)c1[c]ccc(CO)n1 + [H] (hydrogen atom)	487
C-H	NC(=O)c1c[c]cc(CO)n1 + [H] (hydrogen atom)	471
C-H	NC(=O)c1cc[c]c(CO)n1 + [H] (hydrogen atom)	476
C-H	NC(=O)c1cccc([CH]O)n1 + [H] (hydrogen atom)	335
O-H	NC(=O)c1cccc(C[O])n1 + [H] (hydrogen atom)	441